**Computed geometry and vibrations of CSc1cccc(C(=O)OCCO)c1, C10H12O3S (isolated molecules, Å, at the energy minimum)**

26
CSc1cccc(C(=O)OCCO)c1 C10H12O3S
H 1.46 2.09 2.63
C 0.54 1.13 0.04
O -0.69 -1.20 0.74
C 2.42 2.16 2.13
H -2.44 -2.23 1.17
H -1.01 -4.48 1.24
H -1.99 -3.23 -1.05
C -0.04 2.27 -2.44
C -1.04 -0.75 -0.46
H -1.06 -2.42 2.27
C -0.36 0.52 -0.83
C -0.66 1.08 -2.07
H 2.80 1.17 1.89
H -0.25 2.72 -3.39
H 3.13 2.66 2.78
O -1.83 -1.32 -1.19
C -1.36 -2.38 1.23
H 0.75 0.67 0.99
H 1.35 3.81 -1.88
S 2.32 3.19 0.66
O -1.83 -4.02 -0.53
C 0.87 2.88 -1.58
H -1.36 0.58 -2.72
C -0.97 -3.66 0.52
H 0.07 -3.57 0.17
C 1.16 2.32 -0.34

Frequencies (harmonic, cm-1): 28, 43, 58, 76, 88, 152, 165, 192, 208, 255, 280, 320, 354, 390, 407, 429, 481, 511, 524, 567, 668, 690, 741, 761, 764, 818, 828, 884, 904, 942, 963, 976, 990, 1002, 1014, 1040, 1097, 1106, 1124, 1134, 1168, 1188, 1254, 1294, 1311, 1331, 1344, 1361, 1395, 1414, 1450, 1471, 1477, 1489, 1493, 1506, 1513, 1627, 1635, 1756, 3004, 3046, 3075, 3091, 3137, 3144, 3150, 3180, 3201, 3221, 3237, 3748
Zero-point energy: 542 kJ/mol
Entropy at 298.15 K (vibrations below 60 cm^-1 counted as 60): 499.4 J/(mol K)
Rotational constants (GHz): 1.147, 0.306, 0.248